Conformers, computed (isolated molecules, atoms numbered as in the SMILES, hydrogens last, ±0.1 kcal/mol):

NC(=O)NC(=S)Nc1ccncc1:

conformer,shape,ΔE (kcal/mol)
1,H14-N1-C2-O3 161°; N1-C2-N4-C5 180°; C2-N4-C5-S6 -180°; N4-C5-N7-C8 -179°; C5-N7-C8-C9 3°; hydrogen bond N7-H···O3 1.77 Å,0.00
2,H14-N1-C2-O3 3°; N1-C2-N4-C5 0°; C2-N4-C5-S6 7°; N4-C5-N7-C8 9°; C5-N7-C8-C9 -144°,3.08
3,H14-N1-C2-O3 -4°; N1-C2-N4-C5 -3°; C2-N4-C5-S6 -3°; N4-C5-N7-C8 178°; C5-N7-C8-C9 144°,5.49
4,H14-N1-C2-O3 10°; N1-C2-N4-C5 -15°; C2-N4-C5-S6 168°; N4-C5-N7-C8 177°; C5-N7-C8-C9 164°,7.62

NC(=S)NC(=O)O:

conformer,shape,ΔE (kcal/mol)
1,H8-N1-C2-S3 1°; N1-C2-N4-C5 0°; C2-N4-C5-O6 0°; N4-C5-O7-H11 -180°; hydrogen bond N1-H···O6 1.93 Å,0.00
2,H8-N1-C2-S3 0°; N1-C2-N4-C5 0°; C2-N4-C5-O6 -180°; N4-C5-O7-H11 180°,4.71
3,H8-N1-C2-S3 1°; N1-C2-N4-C5 -180°; C2-N4-C5-O6 -180°; N4-C5-O7-H11 0°,5.23
4,H8-N1-C2-S3 0°; N1-C2-N4-C5 0°; C2-N4-C5-O6 0°; N4-C5-O7-H11 0°; hydrogen bond N1-H···O6 1.90 Å,6.65

NC(=S)NC(F)(F)F:

conformer,shape,ΔE (kcal/mol)
1,H9-N1-C2-S3 -168°; N1-C2-N4-C5 25°; C2-N4-C5-F6 54°,0.00
2,H9-N1-C2-S3 -9°; N1-C2-N4-C5 174°; C2-N4-C5-F6 65°,3.92

NC(=S)NC1CC1:

conformer,shape,ΔE (kcal/mol)
1,H8-N1-C2-S3 9°; N1-C2-N4-C5 -10°; C2-N4-C5-C6 79°,0.00
2,H8-N1-C2-S3 152°; N1-C2-N4-C5 -173°; C2-N4-C5-C6 -154°,2.22
3,H8-N1-C2-S3 148°; N1-C2-N4-C5 -179°; C2-N4-C5-C6 -37°,7.13
4,H8-N1-C2-S3 157°; N1-C2-N4-C5 -6°; C2-N4-C5-C6 47°,7.85

NC(=S)NC1CCC1:

conformer,shape,ΔE (kcal/mol)
1,H9-N1-C2-S3 -10°; N1-C2-N4-C5 1°; C2-N4-C5-C6 177°,0.00
2,H9-N1-C2-S3 -13°; N1-C2-N4-C5 177°; C2-N4-C5-C6 81°,0.32
3,H9-N1-C2-S3 162°; N1-C2-N4-C5 -3°; C2-N4-C5-C6 79°,1.21
4,H9-N1-C2-S3 13°; N1-C2-N4-C5 -175°; C2-N4-C5-C6 78°,1.66
5,H9-N1-C2-S3 11°; N1-C2-N4-C5 -179°; C2-N4-C5-C6 56°,2.59

NC(=S)NCC(=O)O:

conformer,shape,ΔE (kcal/mol)
1,H9-N1-C2-S3 -12°; N1-C2-N4-C5 176°; C2-N4-C5-C6 -176°; N4-C5-C6-O7 2°; C5-C6-O8-H14 -179°,0.00
2,H9-N1-C2-S3 -160°; N1-C2-N4-C5 168°; C2-N4-C5-C6 -86°; N4-C5-C6-O7 -13°; C5-C6-O8-H14 178°,1.61
3,H9-N1-C2-S3 -7°; N1-C2-N4-C5 25°; C2-N4-C5-C6 -87°; N4-C5-C6-O7 38°; C5-C6-O8-H14 -176°; hydrogen bond N1-H···O7 2.04 Å,2.19
4,H9-N1-C2-S3 11°; N1-C2-N4-C5 -9°; C2-N4-C5-C6 -170°; N4-C5-C6-O7 2°; C5-C6-O8-H14 -179°,2.87
5,H9-N1-C2-S3 -12°; N1-C2-N4-C5 175°; C2-N4-C5-C6 -178°; N4-C5-C6-O7 -175°; C5-C6-O8-H14 179°,3.14